**Computed conformers of CCOC[C@@H]1C[C@@H](NN)CN(C=O)C1 (gas phase, atoms numbered as in the SMILES, hydrogens last, from a machine-learned potential, ±0.1 kcal/mol)**

conformer: shape | ΔE (kcal/mol)
- 1: C1-C2-O3-C4 171°; C2-O3-C4-C5 66°; O3-C4-C5-C6 173°; C6-C7-N8-N9 -169°; C7-N8-N9-H27 87° | 0.00
- 2: C1-C2-O3-C4 179°; C2-O3-C4-C5 -159°; O3-C4-C5-C6 -168°; C6-C7-N8-N9 -179°; C7-N8-N9-H27 148° | 0.61
- 3: C1-C2-O3-C4 180°; C2-O3-C4-C5 -179°; O3-C4-C5-C6 -55°; C6-C7-N8-N9 68°; C7-N8-N9-H27 -146° | 1.86
- 4: C1-C2-O3-C4 -75°; C2-O3-C4-C5 -176°; O3-C4-C5-C6 -61°; C6-C7-N8-N9 -57°; C7-N8-N9-H27 -82° | 2.01
- 5: C1-C2-O3-C4 -73°; C2-O3-C4-C5 -174°; O3-C4-C5-C6 -177°; C6-C7-N8-N9 -59°; C7-N8-N9-H27 -83° | 2.43